Computed acidities (gas phase, 298.15 K, machine-learned potential, ±0.02 eV):

**CS(=O)(=O)CC(=S)OCOC(F)(F)F**

ion formed: atom, deprotonation enthalpy (eV)
- CS(=O)(=O)[CH-]C(=S)OCOC(F)(F)F: C, 14.054
- [CH2-]S(=O)(=O)CC(=S)OCOC(F)(F)F: C, 15.341

**CS(=O)(=O)COC(=S)CC=O**

- CS(=O)(=O)COC(=S)[CH-]C=O: C, 13.898
- CS(=O)(=O)[CH-]OC(=S)CC=O: C, 15.158
- [CH2-]S(=O)(=O)COC(=S)CC=O: C, 15.319

**CS(=O)(=O)COC(=S)CF**

- CS(=O)(=O)[CH-]OC(=S)CF: C, 15.176
- [CH2-]S(=O)(=O)COC(=S)CF: C, 15.347

**CS(=O)(=O)COC(=S)Cc1cccs1**

- CS(=O)(=O)[CH-]OC(=S)Cc1cccs1: C, 15.339
- [CH2-]S(=O)(=O)COC(=S)Cc1cccs1: C, 15.419

**CS(=O)CC(=S)OCN**

- CS(=O)[CH-]C(=S)OCN: C, 14.722

**CS(=O)CC(=S)OCc1ccc(C#N)cc1**

- CS(=O)[CH-]C(=S)OCc1ccc(C#N)cc1: C, 14.404

**CS(=O)COC(=S)CC(=O)O**

- CS(=O)COC(=S)[CH-]C(=O)O: C, 14.060
- CS(=O)COC(=S)CC(=O)[O-]: O, 14.106
- CS(=O)[CH-]OC(=S)CC(=O)O: C, 15.244
- [CH2-]S(=O)COC(=S)CC(=O)O: C, 15.848

**CS(=O)COC(=S)CCF**

- CS(=O)[CH-]OC(=S)CCF: C, 15.457
- [CH2-]S(=O)COC(=S)CCF: C, 15.684